**Computed enthalpies of isomers of C4H8BNO5 (isolated molecules, 298.15 K, ±0.5 kcal/mol)**

isomer                         ΔH relative to the lowest isomer listed (kcal/mol)
O=C(O)[C@@H](NB(O)O)[C@H]1CO1  38.1
CC(=O)N[C@@H](B(O)O)C(=O)O     15.8
O=C(O)[C@@H](N[C@H]1CO1)B(O)O  60.7
CC(=O)CN(B(O)O)C(=O)O          0.0